Effects of one substituent (calculated, isolated molecules, 298.15 K, machine-learned potential, ±0.02 eV)

Bond dissociation enthalpy:

substituent: molecule | product | bond dissociation enthalpy (eV)
- aminomethyl: NCCCCOS(=O)(=O)O | NCCC[CH]OS(=O)(=O)O + [H] | 4.275
- hydroxymethyl: O=S(=O)(O)OCCCCO | O=S(=O)(O)O[CH]CCCO + [H] | 4.297
- carboxy: O=C(O)CCCOS(=O)(=O)O | O=C(O)CC[CH]OS(=O)(=O)O + [H] | 4.312
- methoxycarbonyl: COC(=O)CCCOS(=O)(=O)O | COC(=O)CC[CH]OS(=O)(=O)O + [H] | 4.321
- H: CCCOS(=O)(=O)O | CC[CH]OS(=O)(=O)O + [H] | 4.339

substituent: molecule | product | bond dissociation enthalpy (eV)
- acetamido: CC(=O)NCC(=O)N(C)COC(C)=O | CC(=O)N[CH]C(=O)N(C)COC(C)=O + [H] | 3.649
- methyl: CCC(=O)N(C)COC(C)=O | C[CH]C(=O)N(C)COC(C)=O + [H] | 4.092
- isopropyl: CC(=O)OCN(C)C(=O)CC(C)C | CC(=O)OCN(C)C(=O)[CH]C(C)C + [H] | 4.111
- carboxymethyl: CC(=O)OCN(C)C(=O)CCC(=O)O | CC(=O)OCN(C)C(=O)[CH]CC(=O)O + [H] | 4.129
- cyanomethyl: CC(=O)OCN(C)C(=O)CCC#N | CC(=O)OCN(C)C(=O)[CH]CC#N + [H] | 4.186

Proton affinity:

substituent: molecule | product | proton affinity (eV)
- cyano: N#CCOC(=O)C(O)Br | N#CC[OH+]C(=O)C(O)Br | 7.073
- fluoro: O=C(OCF)C(O)Br | O=C([OH+]CF)C(O)Br | 7.275
- mercapto: O=C(OCS)C(O)Br | O=C([OH+]CS)C(O)Br | 7.531
- methyl: CCOC(=O)C(O)Br | CC[OH+]C(=O)C(O)Br | 7.642
- cyclopropyl: O=C(OCC1CC1)C(O)Br | O=C([OH+]CC1CC1)C(O)Br | 7.807